# Computed conformers of CC[C@@](C)(c1nn[nH]c1CC(C)C)[C@H](C)N (isolated molecules, atoms numbered as in the SMILES, hydrogens last, machine-learned potential, ±0.4 kJ/mol)

{"conformer": "1", "shape": "C1-C2-C3-C4 -67°; C2-C3-C5-N6 63°; N8-C9-C10-C11 -93°; C9-C10-C11-C12 60°; C2-C3-C14-C15 178°", "energy_above_the_lowest_kj_per_mol": 0.00}
{"conformer": "2", "shape": "C1-C2-C3-C4 -59°; C2-C3-C5-N6 39°; N8-C9-C10-C11 97°; C9-C10-C11-C12 178°; C2-C3-C14-C15 -69°", "energy_above_the_lowest_kj_per_mol": 2.85}
{"conformer": "3", "shape": "C1-C2-C3-C4 -55°; C2-C3-C5-N6 35°; N8-C9-C10-C11 -14°; C9-C10-C11-C12 169°; C2-C3-C14-C15 -48°", "energy_above_the_lowest_kj_per_mol": 4.54}
{"conformer": "4", "shape": "C1-C2-C3-C4 -53°; C2-C3-C5-N6 15°; N8-C9-C10-C11 53°; C9-C10-C11-C12 61°; C2-C3-C14-C15 67°", "energy_above_the_lowest_kj_per_mol": 8.33}
{"conformer": "5", "shape": "C1-C2-C3-C4 176°; C2-C3-C5-N6 108°; N8-C9-C10-C11 62°; C9-C10-C11-C12 61°; C2-C3-C14-C15 172°", "energy_above_the_lowest_kj_per_mol": 8.96}